Calculated heats of reaction (gas phase, 298.15 K, ±0.04 eV):

| reaction | type | reaction enthalpy (eV) | ΔG (eV) |
| --- | --- | --- | --- |
| COCC1COCO1 + ClCl ⇌ COCC1(Cl)COCO1 + Cl | chlorination of a saturated carbon | -1.435 | -1.402 |
| COCC1COCO1 + C ⇌ CC1COCO1 + COC | exchange of groups with methane | 0.220 | 0.150 |
| COCC1COCO1 + ClCl ⇌ ClCOCC1COCO1 + Cl | chlorination of a saturated carbon | -1.386 | -1.353 |
| CN(C)c1ccnc(Cc2ccccc2)c1 + ClCl ⇌ CN(C)c1cc(Cc2ccccc2)ncc1Cl + Cl | chlorination of the aromatic ring | -1.112 | -1.056 |
| CN(C)c1ccnc(Cc2ccccc2)c1 + ClCl ⇌ CN(C)c1ccnc(C(Cl)c2ccccc2)c1 + Cl | chlorination of a saturated carbon | -1.225 | -1.197 |
| CN(C)c1ccnc(Cc2ccccc2)c1 + ClCl ⇌ CN(CCl)c1ccnc(Cc2ccccc2)c1 + Cl | chlorination of a saturated carbon | -1.403 | -1.364 |
| CN(C)c1ccnc(Cc2ccccc2)c1 + O[N+](=O)[O-] ⇌ CN(C)c1cc(Cc2ccccc2)ncc1[N+](=O)[O-] + O | nitration of the aromatic ring with nitric acid | -1.097 | -1.006 |